Reaction thermochemistry, calculated (gas phase, 298.15 K, ±2 kJ/mol)

reaction: type | heat of reaction (kJ/mol) | ΔG (kJ/mol)
COC1=CCCS1(=O)=O + Cl → COC1C(Cl)CCS1(=O)=O: addition of hydrogen chloride to the C=C bond | -55.1 | -8.7
COC1=CCCS1(=O)=O + [H][H] → COC1CCCS1(=O)=O: hydrogenation of the C=C bond | -124.2 | -86.9
COC1=CCCS1(=O)=O + BrBr → COC1(Br)C(Br)CCS1(=O)=O: addition of bromine to the C=C bond | -102.2 | -53.5
COC1=CCCS1(=O)=O + Br → COC1C(Br)CCS1(=O)=O: addition of hydrogen bromide to the C=C bond | -63.4 | -16.8
COC1=CCCS1(=O)=O + Cl → COC1(Cl)CCCS1(=O)=O: addition of hydrogen chloride to the C=C bond | -60.4 | -14.3
COC1=CCCS1(=O)=O + ClCl → COC1=CCC(Cl)S1(=O)=O + Cl: chlorination of a saturated carbon | -101.5 | -99.0
COC1=CCCS1(=O)=O + O → COC1(O)CCCS1(=O)=O: addition of water to the C=C bond | -79.7 | -29.5
COC1=CCCS1(=O)=O + O → COC1C(O)CCS1(=O)=O: addition of water to the C=C bond | -48.1 | 1.6
NCc1ncn[nH]1 + ClCl → NCc1nc(Cl)n[nH]1 + Cl: chlorination of the aromatic ring | -113.6 | -111.5
NCc1ncn[nH]1 + O[N+](=O)[O-] → NCc1nc([N+](=O)[O-])n[nH]1 + O: nitration of the aromatic ring with nitric acid | -95.5 | -90.7
NCc1ncn[nH]1 + C → CN + Cc1ncn[nH]1: exchange of groups with methane | 22.5 | 11.6
NCc1ncn[nH]1 + ClCl → NC(Cl)c1ncn[nH]1 + Cl: chlorination of a saturated carbon | -128.6 | -126.6
N#Cc1cocc1C=O + OO → N#Cc1cocc1C(=O)O + O: oxidation of the C(=O)-H group with hydrogen peroxide | -365.3 | -358.9
N#Cc1cocc1C=O + CN → CN=Cc1cocc1C#N + O: imine formation with methylamine | -29.4 | -24.4
N#Cc1cocc1C=O + ClCl → N#Cc1c(C=O)coc1Cl + Cl: chlorination of the aromatic ring | -104.6 | -102.8
N#Cc1cocc1C=O + O[N+](=O)[O-] → N#Cc1c(C=O)coc1[N+](=O)[O-] + O: nitration of the aromatic ring with nitric acid | -77.8 | -72.8
N#Cc1cocc1C=O + CO → COC(O)c1cocc1C#N: addition of methanol to the carbonyl group | -44.6 | 8.3
N#Cc1cocc1C=O + C → C#N + Cc1cocc1C=O: exchange of groups with methane | 19.7 | 18.2
N#Cc1cocc1C=O + C → C=O + Cc1cocc1C#N: exchange of groups with methane | 34.0 | 28.0
N#Cc1cocc1C=O + O → N#Cc1cocc1C(O)O: hydration of the carbonyl group | -24.1 | 23.4
O=C(O)CBCBr + N → NCBCC(=O)O + Br: exchange of bromine for amino | 33.1 | 32.0
O=C(O)CBCBr + ClCl → O=C(O)C(Cl)BCBr + Cl: chlorination of a saturated carbon | -106.8 | -104.8
O=C(O)CBCBr + CO → COC(=O)CBCBr + O: esterification with methanol | -23.2 | -17.2
O=C(O)CBCBr + CN → CNC(=O)CBCBr + O: condensation of the acid with methylamine | -27.7 | -26.5
O=C(O)CBCBr + C → CCBCBr + O=CO: exchange of groups with methane | 46.7 | 37.9
O=C(O)CBCBr + ClCl → O=C(O)CBC(Cl)Br + Cl: chlorination of a saturated carbon | -109.7 | -107.4
O=C(O)CBCBr + C → CBCBr + CC(=O)O: exchange of groups with methane | 7.0 | -5.0
O=C(O)CBCBr + Cl → O=C(O)CBCCl + Br: exchange of bromine for chlorine | 15.9 | 12.9
CCSCCN + C → CCSCC + CN: exchange of groups with methane | 22.7 | 15.2
CCSCCN + ClCl → CCSCC(N)Cl + Cl: chlorination of a saturated carbon | -146.6 | -143.5
CCSCCN + OO → CCS(=O)CCN + O: oxidation of the sulfur atom with hydrogen peroxide | -220.3 | -212.3
CCSCCN + C → CC + CSCCN: exchange of groups with methane | 12.9 | 8.3
CCSCCN + ClCl → NCCSCCCl + Cl: chlorination of a saturated carbon | -119.1 | -117.1
C#CCOC(=O)CS + ClCl → C#CC(Cl)OC(=O)CS + Cl: chlorination of a saturated carbon | -109.9 | -106.7
C#CCOC(=O)CS + C → C#CCOC(C)=O + CS: exchange of groups with methane | 2.8 | -8.1
C#CCOC(=O)CS + C → C#CC + COC(=O)CS: exchange of groups with methane | -0.1 | -4.8
C#CCOC(=O)CS + [H][H] → C=CCOC(=O)CS: hydrogenation of the C#C bond to C=C | -180.9 | -143.6
C#CCOC(=O)CS + ClCl → C#CCOC(=O)C(S)Cl + Cl: chlorination of a saturated carbon | -104.1 | -100.4
C#CCOC(=O)CS + O → C#CCO + O=C(O)CS: hydrolysis of the C(=O)-O bond | 13.7 | 7.0
N=C(O)CBr + C → CBr + CC(=N)O: exchange of groups with methane | 3.7 | -2.0
N=C(O)CBr + ClCl → N=C(O)C(Cl)Br + Cl: chlorination of a saturated carbon | -96.4 | -93.9
N=C(O)CBr + C → CCBr + N=CO: exchange of groups with methane | 22.2 | 14.7
N=C(O)CBr + Cl → N=C(O)CCl + Br: exchange of bromine for chlorine | 7.7 | 7.9
N=C(O)CBr + [H][H] → NC(O)CBr: hydrogenation of the C=N bond | -67.4 | -30.2
N=C(O)CBr + N → N=C(O)CN + Br: exchange of bromine for amino | 8.8 | 11.7
C=CCCS(=O)(=O)O + Br → O=S(=O)(O)CCCCBr: addition of hydrogen bromide to the C=C bond | -66.4 | -21.9
C=CCCS(=O)(=O)O + Cl → O=S(=O)(O)CCCCCl: addition of hydrogen chloride to the C=C bond | -58.9 | -15.5
C=CCCS(=O)(=O)O + ClCl → C=CC(Cl)CS(=O)(=O)O + Cl: chlorination of a saturated carbon | -115.7 | -113.9
C=CCCS(=O)(=O)O + C → C=CCC + CS(=O)(=O)O: exchange of groups with methane | 19.6 | 7.1
C=CCCS(=O)(=O)O + Br → CC(Br)CCS(=O)(=O)O: addition of hydrogen bromide to the C=C bond | -78.6 | -34.2
C=CCCS(=O)(=O)O + C=CC=C → O=S(=O)(O)CCC1CC=CCC1: Diels-Alder reaction with 1,3-butadiene | -160.8 | -102.0
C=CCCS(=O)(=O)O + BrBr → O=S(=O)(O)CCC(Br)CBr: addition of bromine to the C=C bond | -116.5 | -69.7
C=CCCS(=O)(=O)O + O → O=S(=O)(O)CCCCO: addition of water to the C=C bond | -38.8 | 10.4